## Effects of one substituent, calculated (isolated molecules, 298.15 K, machine-learned potential, ±0.5 kcal/mol)

### Deprotonation enthalpy

substituent: molecule | product | deprotonation enthalpy (kcal/mol)
acetyl: CC(=O)c1cc(Br)n[nH]1 | CC(=O)c1cc(Br)n[n-]1 | 332.7
fluoro: Fc1cc(Br)n[nH]1 | Fc1cc(Br)n[n-]1 | 333.7
phenyl: Brc1cc(-c2ccccc2)[nH]n1 | Brc1cc(-c2ccccc2)[n-]n1 | 337.1
vinyl: C=Cc1cc(Br)n[nH]1 | C=Cc1cc(Br)n[n-]1 | 339.0
H: Brc1cc[nH]n1 | Brc1cc[n-]n1 | 343.6

### Proton affinity

substituent: molecule | product | proton affinity (kcal/mol)
nitro: 2-nitropyridine (O=[N+]([O-])c1ccccn1) | O=[N+]([O-])c1cccc[nH+]1 | 208.5
chloro: 2-chloropyridine (Clc1ccccn1) | Clc1cccc[nH+]1 | 215.6
bromo: 2-bromopyridine (Brc1ccccn1) | Brc1cccc[nH+]1 | 216.5
acetoxy: 2-acetoxypyridine (CC(=O)Oc1ccccn1) | CC(=O)Oc1cccc[nH+]1 | 224.9
ethyl: 2-ethylpyridine (CCc1ccccn1) | CCc1cccc[nH+]1 | 227.3